Calculated geometry (gas phase, Å, at the energy minimum)

41
C11H19N5O5S
H 4.2540 -1.6201 -0.2744
H -0.4836 -0.2023 1.1907
S 2.2966 -1.8137 1.9858
H -2.5573 -0.6813 -2.0343
C 0.4956 1.8260 -0.3906
C -0.8228 1.0537 -0.5147
H 2.1958 -1.4891 4.1780
O 0.9902 -2.3488 2.1906
C 2.1724 -0.2892 1.0897
H -1.6693 -2.1555 0.5129
O 0.4167 -1.0285 -0.4746
H 2.3575 -2.3561 -0.9521
H 3.1732 0.1399 1.0926
H -1.0891 0.9386 -1.5656
H -2.7315 -0.7634 0.4735
H 2.5939 1.4924 -0.8376
C -0.6706 -0.3411 0.1199
H 1.4729 0.8765 -2.0449
H 1.5235 0.3471 1.6877
C -3.1442 2.1341 -0.5578
N 2.8591 -1.2959 3.4416
C -1.8874 -1.2383 -0.0352
O -1.8564 2.1175 1.3698
N -4.6542 2.4238 -2.0331
H -3.0812 -2.2709 -1.5020
C -1.9184 1.7914 0.2003
O 3.9696 -1.0481 -0.9936
H 2.3732 -1.1554 -2.2462
N -3.4157 1.9116 -1.8263
C -2.2516 -1.5663 -1.4773
H 0.4226 2.7763 -0.9210
N -5.1278 2.9404 -0.9435
N -4.1907 2.7662 -0.0094
C 2.5988 -1.3214 -1.1936
H 0.6674 2.0628 0.6608
H 3.7778 -1.6673 3.6340
C 1.6871 -0.4077 -0.3658
H -4.3120 3.0847 0.9374
H -1.4062 -2.0217 -1.9886
C 1.6323 0.9961 -0.9712
O 3.3399 -2.5970 1.3882

Structure: CC[C@H]1O[C@](CO)(CS(N)(=O)=O)CC[C@@H]1C(=O)c1nnn[nH]1

41
C11H19N5O5S
N 0.6642 3.1360 2.0350
H 0.8758 -4.4280 1.3168
H 0.3033 -1.1454 -2.7646
C 0.6900 -3.6603 0.5681
C -0.7706 -0.1287 -1.1901
C -0.7301 -0.9122 -2.5133
H -2.1933 -0.2995 -3.6496
H -2.8464 -0.7139 -0.9855
H -0.1282 1.5866 -2.2778
C 1.0672 -1.2479 -0.0455
H 1.1271 -3.9976 -0.3729
O 0.5380 0.3094 2.2524
O -0.3400 -1.0155 -0.1512
O -1.8114 1.9204 1.0533
H 0.8614 -2.0057 1.9481
H -2.9619 -1.1293 1.7711
H -2.6100 0.9446 -1.5591
H 2.8446 -0.0692 0.3370
C 0.0635 1.1533 -1.2961
H -0.2889 1.8709 -0.5568
O -4.0830 0.9787 0.7004
C 1.5418 2.2612 1.5293
C -2.2333 0.1830 -0.8755
C 1.5562 0.9168 -1.0938
O -1.2445 -0.1740 -3.6063
H -0.3104 2.9828 2.2584
S -2.6686 0.8132 0.7457
N -2.3587 -0.3246 1.8540
H 1.4425 -1.6401 -0.9994
H 2.3613 -2.4277 1.1445
H 2.0817 1.8678 -1.0408
N 2.4256 4.1951 1.5737
N 1.2274 4.3461 2.0405
C 1.2368 0.8129 1.3989
C 1.7731 0.0871 0.1793
N 2.6509 2.9007 1.2287
H 1.9848 0.3612 -1.9298
C 1.2834 -2.3264 0.9987
H -1.2632 -1.8554 -2.3712
H -1.3716 -0.5491 1.9183
H -0.3861 -3.5772 0.4269

Structure: CC[C@H]1O[C@@](CO)(CS(N)(=O)=O)CC[C@H]1C(=O)c1nnn[nH]1

41
C11H19N5O5S
C 0.3373 -0.8489 1.3139
C 1.2519 1.3826 -1.4515
S -0.7828 3.7900 -1.6119
H -1.3446 -3.5830 -2.1172
H 1.9733 0.6543 -1.0869
H 2.0128 0.4841 1.1414
N 1.3342 -3.8049 3.5025
N -0.5741 -3.7754 4.3881
N -0.5525 -2.7691 3.4790
H 1.1185 -1.1745 -0.6621
O 2.3606 -2.1183 1.5348
C -0.0511 1.2598 -0.6522
H -0.6370 -0.8788 1.8050
C -1.1763 2.0975 -1.2701
H 1.6756 2.3737 -1.2683
N 0.5584 -4.4043 4.4078
C 0.1335 -1.1069 -0.1867
H -2.0383 2.1041 -0.6058
H 1.0560 0.7454 2.5883
H -1.3185 -1.8468 -2.4417
N -2.2372 4.3925 -2.0699
C 0.6462 -2.8038 2.9371
O 0.0665 3.8294 -2.7683
H -0.7997 1.6800 1.3040
H 0.8351 1.9843 -3.2274
H 0.1852 -2.7601 -2.4247
H -1.4639 1.6564 -2.2232
H 0.6606 2.5703 0.9083
C 1.2135 -1.9258 1.8870
C 0.9915 0.5202 1.5231
H -0.1186 -3.2137 0.0179
H -1.6189 -2.2985 0.0162
H -2.2105 4.7373 -3.0183
H -2.5828 5.0731 -1.4095
C -0.6409 -2.3816 -0.4623
C -0.7911 -2.6605 -1.9503
O -0.3910 4.4327 -0.3977
H 2.2773 -4.1051 3.3209
O 1.0816 1.1431 -2.8291
C 0.1767 1.5989 0.8203
O -0.6163 -0.0497 -0.7605

Structure: CC[C@H]1O[C@@](CO)(CS(N)(=O)=O)CC[C@@H]1C(=O)c1nnn[nH]1

32
C9H16F2N2O3
C 0.4223 3.5195 -0.4565
C -0.2857 -0.0015 0.6742
C -1.4660 -0.1046 1.6315
H -1.2045 1.1405 -0.7256
C -0.2543 -1.3148 -0.1690
H 2.6361 -1.5493 1.1816
H -0.9048 -2.0491 0.3184
O 1.0931 -1.7883 -0.0813
H -1.6599 -0.8116 -1.6795
H 1.0611 2.0201 -1.6763
H -1.1763 2.9027 0.7891
H 0.4071 2.4095 1.3302
H -1.2788 -3.2789 -1.8199
F -2.6253 -0.1029 0.9107
F -1.5263 0.9669 2.4637
O 0.9902 -2.2888 2.1901
H -1.4388 -1.0082 2.2397
C -0.6468 -1.2173 -1.6248
H 0.9407 0.1624 2.5087
H 0.0187 -0.5156 -2.1261
H -0.9018 -2.4950 -3.3522
N 1.0898 3.0104 -1.5160
C -0.2292 2.4839 0.4497
H 1.5461 3.6380 -2.1503
H 1.2575 -3.1916 2.0008
O 0.3583 4.7058 -0.1967
N -0.3495 1.1723 -0.1851
C 1.0429 -0.0507 1.4477
C 1.5513 -1.4564 1.1997
H 1.7340 0.6622 1.0036
H 0.4014 -2.9929 -2.2713
C -0.6029 -2.5768 -2.3088

Structure: CC[C@H]1O[C@H](O)C[C@]1(NCC(N)=O)C(F)F

32
C9H16F2N2O3
H -0.5783 2.4253 -0.9762
H -2.9397 -0.8228 0.0240
C 1.0348 2.9018 0.3716
O 3.0464 -1.8667 1.1169
C 0.2803 1.9290 -0.5238
C -0.1889 0.7165 0.2504
C -1.5214 0.0614 -1.8110
C -1.7904 -0.0483 1.6725
H 0.6699 0.2915 0.7784
C -0.8645 -0.4357 -0.5342
H 1.9013 2.4180 0.8232
H 2.1362 -0.6517 -1.6358
H 0.9344 1.5864 -1.3292
C -1.9470 -0.9414 0.4510
O -0.9902 -0.7411 2.6016
H -2.7282 0.2670 2.1272
C 0.9124 -2.0645 0.0642
H 1.3846 3.7622 -0.1963
F -2.1219 -0.9903 -2.4448
F -2.4983 0.9598 -1.5430
N 0.1236 -1.4165 -0.9834
H -0.3561 -2.1175 -1.5298
H 0.9870 -3.1306 -0.1510
H 0.4722 -1.9718 1.0588
N 2.7625 -0.7983 -0.8653
H -1.8016 -1.9865 0.7110
H 0.3906 3.2594 1.1720
H -0.8030 -0.1448 3.3312
H -0.8168 0.5066 -2.5095
O -1.1601 1.1199 1.2127
H 3.7222 -0.5110 -0.9018
C 2.3477 -1.5652 0.1685

Structure: CC[C@H]1O[C@H](O)C[C@@]1(NCC(N)=O)C(F)F

32
C9H16F2N2O3
F 2.8477 1.2282 -0.8484
O -0.4036 0.1709 2.9691
H 1.2095 -1.1477 1.4965
H 2.7392 -0.7405 -1.1304
H -0.4500 1.5141 -2.3506
C 1.2543 -0.1195 1.1488
H 0.7444 -3.4139 -0.2125
H -1.6976 0.7212 -1.3929
H 0.7284 2.1779 -0.2764
H -1.5652 -0.7833 0.3694
C -1.7149 2.8668 -1.2435
N 0.2223 -3.5447 0.6356
C -1.0061 -1.5933 -0.0958
O -1.1656 -2.5236 2.1072
H -1.6738 -2.1120 -0.7853
H 2.2723 0.2317 1.3063
C 0.0295 1.3304 -0.2883
H -2.4323 3.0066 -2.0501
C -0.9786 1.5424 -1.3962
H -1.0154 3.7025 -1.2670
H -2.2488 2.9005 -0.2966
H 0.7875 1.6303 2.3757
H 0.5470 -4.1880 1.3342
H -0.7856 -0.6724 2.6814
C 0.8659 0.0250 -0.3288
O -0.6510 1.2619 0.9566
C -0.6559 -2.5871 0.9984
F 1.7564 0.3122 -2.5014
C 2.1082 0.1447 -1.1931
N 0.1673 -1.1557 -0.8504
C 0.2684 0.7777 1.9338
H -0.1039 -0.9631 -1.8052

Structure: CC[C@H]1O[C@@H](O)C[C@]1(NCC(N)=O)C(F)F